Computed effects of one substituent (isolated molecules, 298.15 K, ±0.02 eV)

Bond dissociation enthalpy

{"substituent": "ethyl", "molecule": "CCCC(O)CS(C)(=O)=O", "product": "CCCC(O)[CH]S(C)(=O)=O + [H]", "bond_dissociation_enthalpy_ev": 4.364}
{"substituent": "mercapto", "molecule": "CS(=O)(=O)CC(O)CS", "product": "CS(=O)(=O)[CH]C(O)CS + [H]", "bond_dissociation_enthalpy_ev": 4.379}
{"substituent": "hydroxymethyl", "molecule": "CS(=O)(=O)CC(O)CCO", "product": "CS(=O)(=O)[CH]C(O)CCO + [H]", "bond_dissociation_enthalpy_ev": 4.391}
{"substituent": "amino", "molecule": "CS(=O)(=O)CC(O)CN", "product": "CS(=O)(=O)[CH]C(O)CN + [H]", "bond_dissociation_enthalpy_ev": 4.392}
{"substituent": "tert-butyl", "molecule": "CC(C)(C)CC(O)CS(C)(=O)=O", "product": "CC(C)(C)CC(O)[CH]S(C)(=O)=O + [H]", "bond_dissociation_enthalpy_ev": 4.398}
{"substituent": "acetamido", "molecule": "CC(=O)NCC(O)CS(C)(=O)=O", "product": "CC(=O)NCC(O)[CH]S(C)(=O)=O + [H]", "bond_dissociation_enthalpy_ev": 4.401}
{"substituent": "methylsulfonyl", "molecule": "CS(=O)(=O)CC(O)CS(C)(=O)=O", "product": "CS(=O)(=O)[CH]C(O)CS(C)(=O)=O + [H]", "bond_dissociation_enthalpy_ev": 4.416}
{"substituent": "methoxycarbonyl", "molecule": "COC(=O)CC(O)CS(C)(=O)=O", "product": "COC(=O)CC(O)[CH]S(C)(=O)=O + [H]", "bond_dissociation_enthalpy_ev": 4.445}
{"substituent": "carboxy", "molecule": "CS(=O)(=O)CC(O)CC(=O)O", "product": "CS(=O)(=O)[CH]C(O)CC(=O)O + [H]", "bond_dissociation_enthalpy_ev": 4.447}
{"substituent": "nitrooxy", "molecule": "CS(=O)(=O)CC(O)CO[N+](=O)[O-]", "product": "CS(=O)(=O)[CH]C(O)CO[N+](=O)[O-] + [H]", "bond_dissociation_enthalpy_ev": 4.461}
{"substituent": "cyano", "molecule": "CS(=O)(=O)CC(O)CC#N", "product": "CS(=O)(=O)[CH]C(O)CC#N + [H]", "bond_dissociation_enthalpy_ev": 4.464}
{"substituent": "dimethylamino", "molecule": "CN(C)CC(O)CS(C)(=O)=O", "product": "CN(C)CC(O)[CH]S(C)(=O)=O + [H]", "bond_dissociation_enthalpy_ev": 4.483}

{"substituent": "acetyl", "molecule": "CC(=O)C(O)(O)CC(F)F", "product": "CC(=O)[C](O)O + [CH2]C(F)F", "bond_dissociation_enthalpy_ev": 3.182}
{"substituent": "2-furyl", "molecule": "OC(O)(CC(F)F)c1ccco1", "product": "O[C](O)c1ccco1 + [CH2]C(F)F", "bond_dissociation_enthalpy_ev": 3.434}
{"substituent": "carboxy", "molecule": "O=C(O)C(O)(O)CC(F)F", "product": "O=C(O)[C](O)O + [CH2]C(F)F", "bond_dissociation_enthalpy_ev": 3.486}
{"substituent": "4-methoxyphenyl", "molecule": "COc1ccc(C(O)(O)CC(F)F)cc1", "product": "COc1ccc([C](O)O)cc1 + [CH2]C(F)F", "bond_dissociation_enthalpy_ev": 3.603}
{"substituent": "mercapto", "molecule": "OC(O)(S)CC(F)F", "product": "O[C](O)S + [CH2]C(F)F", "bond_dissociation_enthalpy_ev": 3.817}
{"substituent": "methylsulfinyl", "molecule": "CS(=O)C(O)(O)CC(F)F", "product": "CS(=O)[C](O)O + [CH2]C(F)F", "bond_dissociation_enthalpy_ev": 3.896}
{"substituent": "H", "molecule": "OC(O)CC(F)F", "product": "O[CH]O + [CH2]C(F)F", "bond_dissociation_enthalpy_ev": 4.062}

Proton affinity

{"substituent": "cyano", "molecule": "CN(C[N+](=O)[O-])C(=O)CC#N", "product": "CN(C[N+](=O)[O-])C(=[OH+])CC#N", "proton_affinity_ev": 8.437}
{"substituent": "trifluoromethyl", "molecule": "CN(C[N+](=O)[O-])C(=O)CC(F)(F)F", "product": "CN(C[N+](=O)[O-])C(=[OH+])CC(F)(F)F", "proton_affinity_ev": 8.581}
{"substituent": "H", "molecule": "CC(=O)N(C)C[N+](=O)[O-]", "product": "CC(=[OH+])N(C)C[N+](=O)[O-]", "proton_affinity_ev": 8.837}
{"substituent": "hydroxy", "molecule": "CN(C[N+](=O)[O-])C(=O)CO", "product": "CN(C[N+](=O)[O-])C(=[OH+])CO", "proton_affinity_ev": 8.898}
{"substituent": "ethynyl", "molecule": "C#CCC(=O)N(C)C[N+](=O)[O-]", "product": "C#CCC(=[OH+])N(C)C[N+](=O)[O-]", "proton_affinity_ev": 8.941}
{"substituent": "ethyl", "molecule": "CCCC(=O)N(C)C[N+](=O)[O-]", "product": "CCCC(=[OH+])N(C)C[N+](=O)[O-]", "proton_affinity_ev": 8.978}
{"substituent": "vinyl", "molecule": "C=CCC(=O)N(C)C[N+](=O)[O-]", "product": "C=CCC(=[OH+])N(C)C[N+](=O)[O-]", "proton_affinity_ev": 9.044}
{"substituent": "propargyl", "molecule": "C#CCCC(=O)N(C)C[N+](=O)[O-]", "product": "C#CCCC(=[OH+])N(C)C[N+](=O)[O-]", "proton_affinity_ev": 9.083}
{"substituent": "methylthio", "molecule": "CSCC(=O)N(C)C[N+](=O)[O-]", "product": "CSCC(=[OH+])N(C)C[N+](=O)[O-]", "proton_affinity_ev": 9.084}
{"substituent": "cyclopropyl", "molecule": "CN(C[N+](=O)[O-])C(=O)CC1CC1", "product": "CN(C[N+](=O)[O-])C(=[OH+])CC1CC1", "proton_affinity_ev": 9.177}
{"substituent": "hydroxymethyl", "molecule": "CN(C[N+](=O)[O-])C(=O)CCO", "product": "CN(C[N+](=O)[O-])C(=[OH+])CCO", "proton_affinity_ev": 9.205}
{"substituent": "acetyl", "molecule": "CC(=O)CC(=O)N(C)C[N+](=O)[O-]", "product": "CC(=O)CC(=[OH+])N(C)C[N+](=O)[O-]", "proton_affinity_ev": 9.207}